Calculated reaction enthalpies from bond strengths (gas phase, 298.15 K, bond dissociation enthalpies in kcal/mol, machine-learned potential, ±0.5 kcal/mol):

NC(Cl)C(=O)OCC=O + ClCl -> NC(Cl)(Cl)C(=O)OCC=O + Cl
Broken: C-H in NC(Cl)C(=O)OCC=O 84.2, Cl-Cl in ClCl 57.8
Formed: C-Cl in NC(Cl)(Cl)C(=O)OCC=O 62.3, H-Cl in Cl 103.0
ΔH = 142.0 - 165.3 = -23.3 kcal/mol